Proton affinities, computed (gas phase, 298.15 K, from a machine-learned potential, ±0.02 eV)

**CCC(=O)Cl**

ion formed,atom,proton affinity (eV)
CCC(=[OH+])Cl,O,7.743

**CC(=O)C1CCN(Cc2ccccc2)C1**

ion formed,atom,proton affinity (eV)
CC(=O)C1CC[NH+](Cc2ccccc2)C1,N,10.349

**O=C(NC1CC2CCCC2N1)c1ccnnc1**

ion formed,atom,proton affinity (eV)
O=C(NC1CC2CCCC2[NH2+]1)c1ccnnc1,N,9.891
O=C(NC1CC2CCCC2N1)c1ccn[nH+]c1,N,9.617
O=C(NC1CC2CCCC2N1)c1cc[nH+]nc1,N,9.560
[OH+]=C(NC1CC2CCCC2N1)c1ccnnc1,O,9.338

**CC(N)C(=O)OCC=O**

ion formed,atom,proton affinity (eV)
CC([NH3+])C(=O)OCC=O,N,9.560
CC(N)C(=[OH+])OCC=O,O,9.121

**[N-]=[N+]=Nc1ncccc1C1CC1**

ion formed,atom,proton affinity (eV)
[N-]=[N+]=Nc1[nH+]cccc1C1CC1,N,9.603

**CCCC(=O)NCBr**

ion formed,atom,proton affinity (eV)
CCCC(=[OH+])NCBr,O,9.046

**CS(=O)CC(=O)NCOC(F)(F)F**

ion formed,atom,proton affinity (eV)
CS(=[OH+])CC(=O)NCOC(F)(F)F,O,9.178
CS(=O)CC(=[OH+])NCOC(F)(F)F,O,8.912